Distorted molecules: calculated positions (Å) and forces (kJ/mol/Å, ±0.9); atoms in the order of the SMILES, hydrogens last

C=C(/C=C\OC)NC(C)=O

Energy above the relaxed shape: 33.8 kJ/mol

atom x y z Fx Fy Fz
C1 1.127 0.414 2.573 -18.8 2.0 8.9
C2 0.399 0.207 1.460 115.6 -17.1 -89.5
C3 -1.020 0.209 1.435 -132.5 111.0 573.9
C4 -1.970 0.047 0.567 -80.4 -40.0 -205.6
O5 -1.660 -0.233 -0.733 -33.9 -10.3 -52.0
C6 -2.771 -0.191 -1.614 3.3 -1.4 -1.8
N7 0.939 -0.034 0.188 53.8 -2.3 -14.3
C8 2.260 -0.069 -0.167 -4.8 -2.3 -8.8
C9 2.482 -0.280 -1.647 -0.5 -0.4 -2.7
O10 3.182 0.078 0.611 2.2 1.2 4.4
H11 2.202 0.407 2.561 -3.5 -0.8 -4.2
H12 0.600 0.594 3.498 -2.1 -0.5 -0.9
H13 -1.467 0.417 2.516 92.9 -42.7 -222.6
H14 -3.029 0.096 0.786 9.7 3.0 15.8
H15 -2.410 -0.491 -2.591 -1.0 0.1 -2.6
H16 -3.181 0.818 -1.669 -0.4 0.6 -0.5
H17 -3.547 -0.884 -1.285 -0.6 -0.3 -0.4
H18 0.267 -0.172 -0.549 0.0 0.1 0.4
H19 2.436 0.683 -2.155 0.2 -0.9 1.0
H20 3.471 -0.700 -1.793 -0.4 -0.5 0.3
H21 1.732 -0.936 -2.088 1.6 1.7 1.1

Bond to hydrogen, length, relaxed length, force on H away from its neighbour:
C1–H11 1.075 1.075 -3.4
C1–H12 1.080 1.080 0.2
C3–H13 1.188 1.080 -245.0
C4–H14 1.083 1.083 -6.2
C6–H15 1.084 1.084 2.0
C6–H16 1.091 1.091 0.7
C6–H17 1.091 1.091 0.5
N7–H18 1.007 1.007 -0.3
C9–H19 1.090 1.090 -1.3
C9–H20 1.084 1.084 -0.2
C9–H21 1.090 1.090 -2.6

CC1(C(F)F)OCCO1

Energy above the relaxed shape: 34.9 kJ/mol

atom x y z Fx Fy Fz
C1 1.501 0.606 -1.061 -14.0 -113.8 89.1
C2 0.486 -0.043 -0.115 127.8 145.2 225.5
C3 1.218 -0.880 0.997 -114.1 79.6 28.7
F4 0.271 -1.577 1.743 88.0 64.6 -54.4
F5 1.989 -1.797 0.397 37.7 -11.6 16.7
O6 -0.225 1.004 0.647 117.4 -91.2 -38.7
C7 -1.583 0.907 0.270 80.7 163.8 -95.7
C8 -1.693 -0.484 -0.208 -233.3 -183.3 111.1
O9 -0.447 -0.783 -0.749 -17.2 -53.2 -132.7
H10 2.265 1.120 -0.466 -29.1 8.0 -27.4
H11 0.937 1.261 -1.691 1.8 47.3 -40.9
H12 1.982 -0.193 -1.629 -5.5 21.8 -11.5
H13 1.795 -0.204 1.692 -43.0 -91.6 -67.4
H14 -2.159 1.204 1.116 -62.3 -15.1 50.4
H15 -1.745 1.637 -0.543 -21.4 -26.0 15.4
H16 -2.491 -0.620 -0.970 64.9 -2.7 40.9
H17 -1.911 -1.161 0.681 21.7 58.2 -108.9

Bond to hydrogen, length, relaxed length, force on H away from its neighbour:
C1–H10 1.096 1.089 -31.4
C1–H11 1.070 1.087 52.1
C1–H12 1.092 1.086 -12.4
C3–H13 1.128 1.090 -118.4
C7–H14 1.066 1.087 69.5
C7–H15 1.105 1.092 -25.4
C8–H16 1.112 1.086 -74.3
C8–H17 1.138 1.088 -123.8

COC(=O)/C=C/C=N/c1cccs1

Energy above the relaxed shape: 834.7 kJ/mol

atom x y z Fx Fy Fz
C1 3.671 1.677 -3.722 -306.1 -52.6 -80.2
O2 2.845 0.677 -2.926 584.2 -152.8 -615.3
C3 2.219 1.261 -2.119 -1004.7 760.7 852.5
O4 1.982 2.584 -1.948 209.8 -577.2 -108.1
C5 1.231 0.222 -1.322 -153.0 1072.3 303.1
C6 0.343 0.815 -0.346 413.5 -1309.7 -720.8
C7 -0.416 -0.068 0.425 1642.7 -1102.2 -1840.1
N8 -1.114 0.160 1.176 -2007.9 453.4 2187.2
C9 -1.931 -0.878 2.026 304.5 342.6 -332.8
C10 -2.763 -0.450 2.956 -254.6 217.7 196.0
C11 -3.521 -1.518 3.556 312.2 -91.2 -194.6
C12 -3.033 -2.722 3.139 227.7 520.8 -325.2
S13 -1.815 -2.526 1.690 -159.7 -114.7 246.4
H14 4.168 1.001 -4.310 164.1 -95.6 -145.2
H15 2.987 2.330 -4.311 40.6 -68.7 57.1
H16 4.211 2.263 -3.068 122.4 89.0 129.4
H17 1.590 -0.613 -1.602 92.7 -658.6 -106.2
H18 0.353 1.658 -0.076 31.9 1171.4 268.1
H19 -0.203 -1.340 0.141 -8.5 241.7 16.8
H20 -2.979 0.634 3.235 67.1 -157.3 -71.8
H21 -4.280 -1.484 4.242 -149.7 46.1 157.8
H22 -3.378 -3.574 3.420 -169.3 -535.5 125.9

Bond to hydrogen, length, relaxed length, force on H away from its neighbour:
C1–H14 1.025 1.083 226.0
C1–H15 1.114 1.086 -95.4
C1–H16 1.031 1.088 196.8
C5–H17 0.951 1.081 644.5
C6–H18 0.885 1.082 1197.6
C7–H19 1.321 1.094 -237.8
C10–H20 1.140 1.079 -179.9
C11–H21 1.024 1.078 218.3
C12–H22 0.961 1.076 572.2

C=CCO/C=C\[Si](C)(C)C

Energy above the relaxed shape: 1052.8 kJ/mol

atom x y z Fx Fy Fz
C1 2.771 0.613 -1.556 551.4 -956.3 -401.2
C2 2.983 -0.900 -1.977 -1649.0 983.0 1262.3
C3 1.734 -1.900 -1.739 1027.9 578.7 1492.3
O4 0.754 -1.206 -0.692 -97.7 -120.8 -670.4
C5 1.006 -0.961 0.516 344.5 -216.4 643.9
C6 0.201 -0.471 1.511 -215.6 134.4 -570.8
Si7 -1.375 0.528 0.863 -21.1 -532.0 693.5
C8 -1.109 1.634 -0.359 268.5 647.8 -604.1
C9 -2.586 -0.917 0.347 103.2 643.7 -376.3
C10 -1.942 1.412 2.589 -639.1 -539.1 -420.8
H11 1.915 0.938 -1.306 -575.1 185.8 240.1
H12 3.435 1.228 -2.042 167.0 138.2 -43.6
H13 3.555 -1.139 -2.542 1238.5 -483.0 -1120.8
H14 2.404 -2.808 -0.905 -228.0 205.9 -252.1
H15 1.245 -2.297 -2.364 -659.6 -493.0 -849.0
H16 1.929 -1.567 0.923 -90.0 126.9 -81.9
H17 0.535 -0.141 2.406 148.6 16.3 265.2
H18 -2.002 2.283 -0.772 141.0 -149.8 71.9
H19 -0.362 2.572 0.043 -176.3 -258.2 -86.2
H20 -0.506 1.205 -1.331 -153.4 92.5 225.9
H21 -3.403 -0.116 0.016 48.4 -249.0 73.0
H22 -2.058 -1.158 -0.611 -59.3 -26.7 58.3
H23 -2.734 -1.730 0.922 -98.8 -213.9 192.7
H24 -1.391 2.212 2.780 256.5 275.7 196.5
H25 -2.287 0.397 3.221 131.3 328.9 -87.3
H26 -3.017 1.901 2.138 235.9 -119.7 148.5

Bond to hydrogen, length, relaxed length, force on H away from its neighbour:
C1–H11 0.949 1.081 645.5
C1–H12 1.027 1.079 211.3
C2–H13 0.839 1.084 1737.2
C3–H14 1.403 1.096 -391.9
C3–H15 0.887 1.089 1182.1
C5–H16 1.177 1.086 -164.3
C6–H17 1.011 1.084 289.3
C8–H18 1.179 1.091 -214.5
C8–H19 1.265 1.091 -323.0
C8–H20 1.222 1.091 -287.9
C9–H21 1.191 1.091 -220.9
C9–H22 1.120 1.090 -72.1
C9–H23 1.007 1.091 297.3
C10–H24 0.990 1.092 403.5
C10–H25 1.244 1.091 -349.0
C10–H26 1.264 1.090 -299.9

C=C/C=C/C(=O)CC#CC

Energy above the relaxed shape: 22.9 kJ/mol

atom x y z Fx Fy Fz
C1 -3.898 -0.103 -1.651 -3.7 0.4 -1.5
C2 -2.867 -0.133 -0.798 3.7 1.9 4.3
C3 -1.580 -0.701 -1.143 5.7 -2.8 0.2
C4 -0.527 -0.732 -0.310 14.5 -1.5 17.0
C5 0.752 -1.347 -0.727 88.4 -30.8 -12.3
O6 0.920 -1.834 -1.825 -21.8 0.5 -16.0
C7 1.935 -1.412 0.277 -451.2 201.4 275.4
C8 2.108 -0.071 0.914 35.7 -79.9 -49.5
C9 2.290 1.028 1.378 -0.3 4.2 1.0
C10 2.526 2.356 1.937 -4.0 -1.7 2.4
H11 -3.805 -0.510 -2.648 -0.2 -0.2 -0.6
H12 -4.849 0.328 -1.372 1.4 -0.8 -0.4
H13 -2.976 0.280 0.199 0.1 -0.2 -1.2
H14 -1.460 -1.126 -2.134 0.0 -0.1 -0.6
H15 -0.588 -0.312 0.686 -0.8 0.3 1.0
H16 1.566 -2.090 1.093 53.9 26.8 -64.8
H17 2.758 -1.769 -0.166 279.4 -118.5 -154.4
H18 2.878 2.284 2.964 -0.3 0.8 0.0
H19 3.276 2.889 1.356 -0.6 -0.9 -0.5
H20 1.611 2.944 1.931 0.2 1.0 0.3

Bond to hydrogen, length, relaxed length, force on H away from its neighbour:
C1–H11 1.081 1.081 0.6
C1–H12 1.081 1.081 -1.7
C2–H13 1.085 1.085 -1.2
C3–H14 1.085 1.085 0.6
C4–H15 1.083 1.083 1.1
C7–H16 1.123 1.094 -81.0
C7–H17 1.001 1.088 340.5
C10–H18 1.088 1.088 -0.1
C10–H19 1.088 1.088 -0.6
C10–H20 1.088 1.088 0.4

C#CCO/C=C/CO

Energy above the relaxed shape: 901.9 kJ/mol

atom x y z Fx Fy Fz
C1 -2.412 -1.733 -0.244 544.0 426.5 692.3
C2 -1.635 -1.147 0.746 -901.5 -901.8 -1256.6
C3 -1.113 -0.358 1.636 63.0 -1576.6 1026.4
O4 -0.832 0.705 1.443 493.4 2289.0 -356.7
C5 -0.005 1.275 0.519 46.7 -1229.1 -362.0
C6 0.716 0.103 -0.375 -183.3 1024.0 242.9
C7 1.763 0.730 -1.175 548.1 11.2 -79.6
O8 1.621 0.513 -2.602 -591.3 68.6 184.4
H9 -2.776 -2.248 -1.110 12.8 -4.7 22.6
H10 0.134 -1.011 1.941 -214.1 52.8 -32.2
H11 -1.607 -0.412 2.651 12.0 -68.6 -68.2
H12 0.371 2.162 0.638 119.6 497.8 67.0
H13 0.650 -0.768 0.075 -32.7 -433.2 106.8
H14 1.901 1.876 -1.093 -56.4 -167.6 59.6
H15 2.884 0.273 -0.999 -254.9 95.2 21.8
H16 0.498 0.678 -2.374 394.7 -83.3 -268.6

Bond to hydrogen, length, relaxed length, force on H away from its neighbour:
C1–H9 1.071 1.061 -20.4
C3–H10 1.440 1.092 -216.1
C3–H11 1.130 1.087 -63.2
C5–H12 0.971 1.082 509.4
C6–H13 0.983 1.080 435.1
C7–H14 1.157 1.095 -168.5
C7–H15 1.223 1.089 -266.0
O8–H16 1.158 0.960 -447.6

CC#CCC(=O)NCSC

Energy above the relaxed shape: 325.7 kJ/mol

atom x y z Fx Fy Fz
C1 3.598 -0.924 1.047 866.5 -730.3 700.0
C2 2.805 -0.258 0.405 -1718.8 1472.5 -1405.9
C3 1.888 0.559 -0.363 750.2 -650.7 616.8
C4 0.926 1.352 -1.121 -2.5 -4.8 1.8
C5 -0.484 0.773 -1.219 -11.4 -5.2 -2.1
O6 -1.386 1.436 -1.701 4.7 -0.4 1.4
N7 -0.633 -0.497 -0.773 -8.5 3.8 -3.2
C8 -1.923 -1.134 -0.724 2.8 1.9 -0.2
S9 -2.609 -1.264 0.943 -0.4 -0.2 0.4
C10 -2.804 0.491 1.299 -1.0 1.0 -1.5
H11 3.087 -1.739 1.558 24.4 -39.0 33.8
H12 4.094 -0.313 1.797 40.1 -15.2 39.9
H13 4.358 -1.352 0.397 44.5 -34.9 15.6
H14 0.818 2.346 -0.688 -0.3 2.7 1.7
H15 1.270 1.496 -2.146 1.3 -0.3 -1.6
H16 0.143 -0.916 -0.288 8.3 0.5 2.2
H17 -1.857 -2.154 -1.096 0.3 -0.8 -0.2
H18 -2.591 -0.559 -1.358 -1.2 0.4 -0.3
H19 -3.454 0.960 0.564 1.4 -0.6 1.6
H20 -1.839 0.992 1.308 -0.2 -0.3 -0.5
H21 -3.252 0.565 2.286 -0.3 -0.2 0.3

Bond to hydrogen, length, relaxed length, force on H away from its neighbour:
C1–H11 1.089 1.089 33.6
C1–H12 1.087 1.087 37.3
C1–H13 1.088 1.088 35.5
C4–H14 1.090 1.090 3.2
C4–H15 1.091 1.091 1.9
N7–H16 1.006 1.006 7.3
C8–H17 1.088 1.088 0.8
C8–H18 1.086 1.086 1.1
C10–H19 1.088 1.088 -2.2
C10–H20 1.087 1.087 -0.3
C10–H21 1.086 1.086 0.4

CN(C)[C@H](Br)CCCF

Energy above the relaxed shape: 21.0 kJ/mol

atom x y z Fx Fy Fz
C1 0.897 0.409 2.551 -138.1 -114.5 110.0
N2 0.247 0.015 1.307 94.2 -49.4 72.9
C3 -0.856 -0.911 1.521 -17.1 112.1 98.3
C4 0.091 1.070 0.433 -146.5 -91.2 -57.2
Br5 -1.285 2.406 1.132 -23.1 45.0 8.1
C6 -0.410 0.658 -0.932 159.2 4.3 -69.1
C7 0.543 -0.337 -1.612 -33.7 -64.8 27.4
C8 0.056 -0.745 -2.988 128.1 -48.1 -20.2
F9 -1.134 -1.411 -2.892 -69.4 -30.8 11.5
H10 0.196 0.965 3.216 29.7 -16.8 -38.7
H11 1.736 1.015 2.367 98.5 71.8 -35.0
H12 1.219 -0.485 3.123 -13.6 40.2 -48.6
H13 -1.208 -1.319 0.606 -15.9 -40.6 -72.6
H14 -0.533 -1.707 2.195 0.5 12.9 -19.5
H15 -1.696 -0.356 1.994 24.2 -39.2 -11.9
H16 0.964 1.655 0.377 96.7 67.0 4.9
H17 -0.471 1.511 -1.596 -19.8 39.4 14.4
H18 -1.358 0.210 -0.882 -130.3 -36.8 18.0
H19 0.633 -1.245 -0.994 5.4 29.3 -21.9
H20 1.537 0.075 -1.722 29.2 18.9 2.7
H21 0.783 -1.447 -3.484 -56.7 69.9 44.9
H22 -0.099 0.116 -3.626 -1.8 21.4 -18.2

Bond to hydrogen, length, relaxed length, force on H away from its neighbour:
C1–H10 1.115 1.096 -50.1
C1–H11 1.051 1.089 126.1
C1–H12 1.109 1.089 -61.4
C3–H13 1.062 1.087 83.4
C3–H14 1.092 1.088 -21.3
C3–H15 1.112 1.095 -42.9
C4–H16 1.052 1.087 117.2
C6–H17 1.083 1.091 23.3
C6–H18 1.050 1.089 134.2
C7–H19 1.102 1.090 -36.0
C7–H20 1.082 1.092 33.8
C8–H21 1.126 1.089 -100.0
C8–H22 1.083 1.091 28.0